Geometry (computed, isolated molecules, Å, at the energy minimum)

**CS(=O)(=O)C[C@H](N)CN, C4H12N2O2S**

Rotational constants (GHz): 2.632, 0.809, 0.763

21
CS(=O)(=O)C[C@H](N)CN C4H12N2O2S
H 1.4972 -0.4567 -2.9068
H 1.2790 -0.6280 0.3631
N 0.6212 1.9200 1.7562
H 0.7431 0.7328 -0.6518
C -0.1584 0.7351 2.0898
H 0.0253 2.5695 1.2580
H -1.0065 0.9359 2.7571
S -0.0728 -1.3498 -1.3914
O -1.1674 -0.7856 -2.1362
H -1.1765 -0.8511 1.0939
H -1.9585 0.6827 -0.6924
O -0.2356 -2.6323 -0.7690
H 2.1876 -1.7818 -1.9070
N -1.6460 1.0436 0.2013
H 0.4879 0.0157 2.5943
C 1.3241 -1.4347 -2.4673
H 0.9455 2.3824 2.5934
C 0.4298 -0.1826 -0.1537
H 1.0590 -2.1555 -3.2373
C -0.7112 0.1031 0.8196
H -2.4669 1.1373 0.7861

**CS(=O)(=O)C[C@H](N)[N+](=O)[O-], C3H8N2O4S**

Rotational constants (GHz): 2.315, 0.676, 0.612

18
CS(=O)(=O)C[C@H](N)[N+](=O)[O-] C3H8N2O4S
N -1.5980 0.3183 -0.4064
S 1.5914 -0.5357 -0.5553
C 0.5379 0.0768 0.7537
C -0.9041 -0.3745 0.6137
H 0.9878 -0.3501 1.6500
O 1.1663 -1.8735 -0.8465
H 1.5168 1.5022 -1.7279
H -0.9425 -1.4492 0.4620
H -2.5049 -0.0899 -0.5814
H -1.7383 1.2872 -0.1501
H 0.6252 1.1628 0.7924
O 2.9354 -0.2729 -0.1380
H 0.1969 0.3794 -2.2102
N -1.5288 -0.1673 2.0120
H 1.8845 0.0858 -2.7479
C 1.2473 0.4749 -1.9568
O -1.2500 -0.9964 2.8590
O -2.2228 0.8219 2.1776

**C[S@](=O)[C@H](N)CCF, C4H10FNOS**

Rotational constants (GHz): 3.152, 0.896, 0.870

18
C[S@](=O)[C@H](N)CCF C4H10FNOS
O -0.1349 1.9074 2.1958
C 0.5914 2.2370 -0.3071
H -1.2922 -0.1404 -1.2892
H 1.7159 -0.2562 0.6710
H 0.6134 3.3127 -0.1535
H -0.6980 -2.4721 -1.9518
N 0.9333 -0.6078 1.2085
S -0.6456 1.6057 0.8316
H 0.3058 2.0156 -1.3334
H 0.4509 -0.4033 -1.3672
H 0.0769 -2.6977 -0.3604
C -0.3153 -0.2070 0.6305
H 1.0106 -0.2212 2.1436
C -0.6817 -2.1465 -0.9128
H 1.5666 1.8183 -0.0636
H -1.1249 -0.6313 1.2271
C -0.4560 -0.6551 -0.8111
F -1.9163 -2.4580 -0.3580